Computed geometry of c1ccc(OCCc2ccco2)cc1, C12H12O2 (gas phase, Å, at the energy minimum)

26
c1ccc(OCCc2ccco2)cc1
C -1.531 -3.948 1.805
C -2.357 -2.953 2.326
C -2.149 -1.624 1.998
C -1.106 -1.273 1.139
O -0.983 0.056 0.873
C 0.029 0.444 -0.039
C -0.078 1.948 -0.207
C 0.950 2.469 -1.141
C 0.898 2.992 -2.392
C 2.250 3.283 -2.768
C 3.017 2.910 -1.718
O 2.245 2.409 -0.715
C -0.274 -2.258 0.614
C -0.496 -3.592 0.955
H -1.695 -4.984 2.062
H -3.168 -3.215 2.991
H -2.780 -0.840 2.392
H -0.117 -0.056 -1.001
H 1.015 0.173 0.348
H 0.024 2.421 0.770
H -1.065 2.196 -0.595
H 0.006 3.154 -2.971
H 2.599 3.710 -3.691
H 4.074 2.935 -1.528
H 0.539 -2.006 -0.050
H 0.153 -4.352 0.544

Rotational constants (GHz): 2.499, 0.250, 0.238